Conformers, calculated (isolated molecules, atoms numbered as in the SMILES, hydrogens last, ±0.4 kJ/mol):

O/N=C/[C@@H]1CC[C@@H]1OC[C@H]1CC[C@@H](OC(F)(F)F)CO1

| conformer | shape | ΔE (kJ/mol) |
| --- | --- | --- |
| 1 | H21-O1-N2-C3 -179°; N2-C3-C4-C5 -141°; C6-C7-O8-C9 -178°; C7-O8-C9-C10 162°; O8-C9-C10-C11 60°; C9 on C10 equatorial; O14 on C13 axial | 0.00 |
| 2 | H21-O1-N2-C3 -180°; N2-C3-C4-C5 -9°; C6-C7-O8-C9 158°; C7-O8-C9-C10 89°; O8-C9-C10-C11 168°; C9 on C10 equatorial; O14 on C13 axial | 4.06 |
| 3 | H21-O1-N2-C3 179°; N2-C3-C4-C5 -129°; C6-C7-O8-C9 68°; C7-O8-C9-C10 88°; O8-C9-C10-C11 167°; C9 on C10 equatorial; O14 on C13 axial | 7.94 |
| 4 | H21-O1-N2-C3 179°; N2-C3-C4-C5 -130°; C6-C7-O8-C9 74°; C7-O8-C9-C10 -160°; O8-C9-C10-C11 -48°; C9 on C10 equatorial; O14 on C13 axial | 9.31 |
| 5 | H21-O1-N2-C3 180°; N2-C3-C4-C5 -11°; C6-C7-O8-C9 63°; C7-O8-C9-C10 76°; O8-C9-C10-C11 60°; C9 on C10 equatorial; O14 on C13 axial | 12.32 |

O/N=C/[C@@H]1CC[C@@H]1OC[C@H]1CC[C@H](OC(F)(F)F)CO1

| conformer | shape | ΔE (kJ/mol) |
| --- | --- | --- |
| 1 | H21-O1-N2-C3 180°; N2-C3-C4-C5 -9°; C6-C7-O8-C9 178°; C7-O8-C9-C10 -94°; O8-C9-C10-C11 -51°; C9 on C10 equatorial; O14 on C13 equatorial | 0.00 |
| 2 | H21-O1-N2-C3 -177°; N2-C3-C4-C5 -141°; C6-C7-O8-C9 139°; C7-O8-C9-C10 76°; O8-C9-C10-C11 72°; C9 on C10 equatorial; O14 on C13 equatorial | 0.06 |
| 3 | H21-O1-N2-C3 179°; N2-C3-C4-C5 -130°; C6-C7-O8-C9 70°; C7-O8-C9-C10 172°; O8-C9-C10-C11 166°; C9 on C10 equatorial; O14 on C13 equatorial | 3.22 |
| 4 | H21-O1-N2-C3 -179°; N2-C3-C4-C5 -128°; C6-C7-O8-C9 80°; C7-O8-C9-C10 -175°; O8-C9-C10-C11 -51°; C9 on C10 equatorial; O14 on C13 equatorial | 11.13 |
| 5 | H21-O1-N2-C3 -178°; N2-C3-C4-C5 -142°; C6-C7-O8-C9 -180°; C7-O8-C9-C10 172°; O8-C9-C10-C11 -54° | 12.95 |

O/N=C/[C@@H]1CC[C@H]1OC[C@H]1CC[C@@H](OC(F)(F)F)CO1

| conformer | shape | ΔE (kJ/mol) |
| --- | --- | --- |
| 1 | H21-O1-N2-C3 -179°; N2-C3-C4-C5 109°; C6-C7-O8-C9 177°; C7-O8-C9-C10 178°; O8-C9-C10-C11 60°; C9 on C10 equatorial; O14 on C13 axial | 0.00 |
| 2 | H21-O1-N2-C3 179°; N2-C3-C4-C5 -131°; C6-C7-O8-C9 176°; C7-O8-C9-C10 180°; O8-C9-C10-C11 62°; C9 on C10 equatorial; O14 on C13 axial | 1.22 |
| 3 | H21-O1-N2-C3 -178°; N2-C3-C4-C5 109°; C6-C7-O8-C9 169°; C7-O8-C9-C10 76°; O8-C9-C10-C11 58°; C9 on C10 equatorial; O14 on C13 axial | 2.54 |
| 4 | H21-O1-N2-C3 179°; N2-C3-C4-C5 -5°; C6-C7-O8-C9 -157°; C7-O8-C9-C10 -81°; O8-C9-C10-C11 -53°; C9 on C10 equatorial; O14 on C13 axial | 6.40 |
| 5 | H21-O1-N2-C3 179°; N2-C3-C4-C5 -6°; C6-C7-O8-C9 -75°; C7-O8-C9-C10 -176°; O8-C9-C10-C11 -52°; C9 on C10 equatorial; O14 on C13 axial | 8.11 |

O/N=C/[C@@H]1CC[C@]2(/C=N/O)[C@H](O)SCO[C@@]12F

| conformer | shape | ΔE (kJ/mol) |
| --- | --- | --- |
| 1 | H18-O1-N2-C3 -179°; N2-C3-C4-C5 -6°; C6-C7-C8-N9 -28°; C8-N9-O10-H26 -180°; C7-C11-O12-H28 -48°; C6 on C7 equatorial; C8 on C7 axial; O12 on C11 axial; F17 on C16 axial; C4 on C16 equatorial | 0.00 |
| 2 | H18-O1-N2-C3 -180°; N2-C3-C4-C5 -8°; C6-C7-C8-N9 -22°; C8-N9-O10-H26 -180°; C7-C11-O12-H28 -49°; C6 on C7 equatorial; C8 on C7 axial; O12 on C11 axial; F17 on C16 axial; C4 on C16 equatorial | 0.00 |
| 3 | H18-O1-N2-C3 179°; N2-C3-C4-C5 -119°; C6-C7-C8-N9 -33°; C8-N9-O10-H26 -179°; C7-C11-O12-H28 -176°; C6 on C7 equatorial; C8 on C7 axial; O12 on C11 axial; F17 on C16 axial; C4 on C16 equatorial | 4.11 |
| 4 | H18-O1-N2-C3 -180°; N2-C3-C4-C5 -10°; C6-C7-C8-N9 89°; C8-N9-O10-H26 -177°; C7-C11-O12-H28 -48°; C6 on C7 equatorial; C8 on C7 axial; O12 on C11 axial; F17 on C16 axial; C4 on C16 equatorial | 8.69 |

O/N=C/[C@@H]1CC[C@]2(/C=N/O)[C@H](O)SCO[C@]12F

| conformer | shape | ΔE (kJ/mol) |
| --- | --- | --- |
| 1 | H18-O1-N2-C3 180°; N2-C3-C4-C5 -120°; C6-C7-C8-N9 3°; C8-N9-O10-H26 179°; C7-C11-O12-H28 173°; C6 on C7 axial; C8 on C7 equatorial; O12 on C11 equatorial; F17 on C16 axial; C4 on C16 equatorial | 0.00 |
| 2 | H18-O1-N2-C3 179°; N2-C3-C4-C5 -120°; C6-C7-C8-N9 -46°; C8-N9-O10-H26 -176°; C7-C11-O12-H28 39°; C6 on C7 axial; C8 on C7 equatorial; O12 on C11 equatorial; F17 on C16 axial; C4 on C16 equatorial; hydrogen bond O12-H···N9 2.15 Å | 1.77 |
| 3 | H18-O1-N2-C3 -179°; N2-C3-C4-C5 -13°; C6-C7-C8-N9 -44°; C8-N9-O10-H26 -177°; C7-C11-O12-H28 38°; C6 on C7 axial; C8 on C7 equatorial; O12 on C11 equatorial; F17 on C16 axial; C4 on C16 equatorial; hydrogen bond O12-H···N9 2.17 Å | 5.15 |

O/N=C\[C@@H]1CC[C@@]2(/C=N/O)[C@@H](O)SCO[C@]12F

| conformer | shape | ΔE (kJ/mol) |
| --- | --- | --- |
| 1 | H18-O1-N2-C3 -178°; N2-C3-C4-C5 -70°; C6-C7-C8-N9 19°; C8-N9-O10-H26 179°; C7-C11-O12-H28 50°; C6 on C7 equatorial; C8 on C7 axial; O12 on C11 axial; F17 on C16 axial; C4 on C16 equatorial | 0.00 |
| 2 | H18-O1-N2-C3 178°; N2-C3-C4-C5 -147°; C6-C7-C8-N9 24°; C8-N9-O10-H26 -179°; C7-C11-O12-H28 50°; C6 on C7 equatorial; C8 on C7 axial; O12 on C11 axial; F17 on C16 axial; C4 on C16 equatorial | 2.50 |
| 3 | H18-O1-N2-C3 -178°; N2-C3-C4-C5 -68°; C6-C7-C8-N9 20°; C8-N9-O10-H26 178°; C7-C11-O12-H28 177°; C6 on C7 equatorial; C8 on C7 axial; O12 on C11 axial; F17 on C16 axial; C4 on C16 equatorial | 7.92 |
| 4 | H18-O1-N2-C3 -179°; N2-C3-C4-C5 -65°; C6-C7-C8-N9 -92°; C8-N9-O10-H26 179°; C7-C11-O12-H28 50°; C6 on C7 equatorial; C8 on C7 axial; O12 on C11 axial; F17 on C16 axial; C4 on C16 equatorial | 9.27 |